## Heats of reaction (computed, gas phase, 298.15 K, machine-learned potential, ±0.02 eV)

| reaction | type | ΔH (eV) | ΔG (eV) |
| --- | --- | --- | --- |
| C1CC2NCSC2CO1 + chlorine, ClCl = ClC1OCCC2NCSC21 + hydrogen chloride, Cl | chlorination of a saturated carbon | -1.389 | -1.364 |
| C=CC(C)OC(C)=O + hydrogen chloride, Cl = CC(=O)OC(C)C(C)Cl | addition of hydrogen chloride to the C=C bond | -0.769 | -0.284 |
| COC(CO)OC + methane, C = ethanol, CCO + COCOC | exchange of groups with methane | 0.285 | 0.203 |
| CSCC=NCO = CSCC=NC=O + hydrogen, [H][H] | loss of hydrogen from the alcohol | 0.603 | 0.238 |
| C=CCCCC(C)=O + hydroxylamine, NO = C=CCCCC(C)=NO + water, O | oxime formation | -0.426 | -0.356 |
| C=C(C)C1COC(=O)C1 + methane, C = propene, C=CC + CC1COC(=O)C1 | exchange of groups with methane | 0.219 | 0.119 |
| COC(C)(O)CCl + chlorine, ClCl = COC(O)(CCl)CCl + hydrogen chloride, Cl | chlorination of a saturated carbon | -1.145 | -1.115 |